Calculated reaction enthalpies from bond strengths (isolated molecules, 298.15 K, bond dissociation enthalpies in kJ/mol, machine-learned potential, ±1.7 kJ/mol):

BrC1CC1 + Br -> BrC1(Br)CC1 + [H][H]: ΔH 71 kJ/mol
  broken: C-H in BrC1CC1 441, Br-H in Br 365
  formed: C-Br in BrC1(Br)CC1 300, H-H in [H][H] 435